Bonds broken and formed, calculated (isolated molecules, 298.15 K, bond dissociation enthalpies in kcal/mol, ±0.6 kcal/mol)

COC(=O)c1cccc(OC)c1C(C)C + [H][H] (hydrogen) -> COc1ccccc1C(C)C + COC=O (methyl formate); broken C-C in COC(=O)c1cccc(OC)c1C(C)C 101.4, H-H in [H][H] (hydrogen) 104.1; formed C-H in COc1ccccc1C(C)C 111.5, C-H in COC=O (methyl formate) 99.4; ΔH 205.5 - 210.9 = -5.4 kcal/mol

COCN(C=O)CS(C)(=O)=O + CCl (chloromethane) -> C (methane) + COC(Cl)N(C=O)CS(C)(=O)=O; broken H-C in COCN(C=O)CS(C)(=O)=O 96.8, C-Cl in CCl (chloromethane) 83.6; formed H-C in C (methane) 104.7, C-Cl in COC(Cl)N(C=O)CS(C)(=O)=O 81.3; ΔH 180.4 - 186.0 = -5.6 kcal/mol